Proton affinities, computed (isolated molecules, 298.15 K, from a machine-learned potential, ±2 kJ/mol)

CC(=O)NC(N)C(=O)OCC#N:

ion formed: atom, proton affinity (kJ/mol)
CC(=O)NC([NH3+])C(=O)OCC#N: N, 907
CC(=[OH+])NC(N)C(=O)OCC#N: O, 902
CC(=O)NC(N)C(=O)OCC#[NH+]: N, 815

CC(=O)NC(N)C(=O)OCC(C)(C)C:

CC(=O)NC([NH3+])C(=O)OCC(C)(C)C: N, 937
CC(=[OH+])NC(N)C(=O)OCC(C)(C)C: O, 932

CC(=O)NC(N)C(=O)OCC(C)C:

CC(=O)NC([NH3+])C(=O)OCC(C)C: N, 931
CC(=[OH+])NC(N)C(=O)OCC(C)C: O, 927

CC(=O)NC(N)C(=O)OCC(N)=O:

CC(=O)NC([NH3+])C(=O)OCC(N)=O: N, 955
CC(=[OH+])NC(N)C(=O)OCC(N)=O: O, 952
CC(=O)NC(N)C(=O)OCC(N)=[OH+]: O, 928